Calculated bond lengths and angles (gas phase, atoms numbered as in the SMILES, hydrogens last)

**C=CCC(=O)/C=C/[C@@H](O)c1ccc(Cl)cc1**

bond	length (Å)
C1=C2	1.332
C2-C3	1.501
C3-C4	1.518
C4=O5	1.214
C4-C6	1.486
C6=C7	1.334
C7-C8	1.495
C8-O9	1.418
C8-C10	1.514
C10:C11	1.390
C11:C12	1.392
C12:C13	1.386
C13-Cl14	1.731
C13:C15	1.391
C15:C16	1.387
C16:C10	1.396

angle	value (degrees)
C1-C2-C3	124.3
C2-C3-C4	110.1
C3-C4-O5	121.5
C3-C4-C6	115.9
O5-C4-C6	122.6
C4-C6-C7	120.5
C6-C7-C8	124.6
C7-C8-O9	108.6
C7-C8-C10	110.4
O9-C8-C10	111.7
C8-C10-C11	121.0
C8-C10-C16	119.7
C11-C10-C16	119.3
C10-C11-C12	120.8

**C=CCC(=O)/C=C\[C@@H](O)c1ccc(Cl)cc1**

bond	length (Å)
C1=C2	1.332
C2-C3	1.502
C3-C4	1.516
C4=O5	1.221
C4-C6	1.477
C6=C7	1.341
C7-C8	1.517
C8-O9	1.412
C8-C10	1.508
C10:C11	1.395
C11:C12	1.388
C12:C13	1.389
C13-Cl14	1.733
C13:C15	1.386
C15:C16	1.392
C16:C10	1.390

angle	value (degrees)
C1-C2-C3	124.1
C2-C3-C4	109.7
C3-C4-O5	120.8
C3-C4-C6	116.2
O5-C4-C6	123.0
C4-C6-C7	124.4
C6-C7-C8	125.4
C7-C8-O9	110.9
C7-C8-C10	110.8
O9-C8-C10	109.3
C8-C10-C11	119.3
C8-C10-C16	121.6
C11-C10-C16	119.2
C10-C11-C12	121.0

**C=CCC(=O)/C=C\[C@@H](O)c1ccc(OC)cc1**

bond	length (Å)
C1=C2	1.332
C2-C3	1.502
C3-C4	1.516
C4=O5	1.221
C4-C6	1.476
C6=C7	1.342
C7-C8	1.518
C8-O9	1.414
C8-C10	1.507
C10:C11	1.385
C11:C12	1.397
C12:C13	1.390
C13-O14	1.361
O14-C15	1.413
C13:C16	1.397
C16:C17	1.382
C17:C10	1.398

angle	value (degrees)
C1-C2-C3	124.2
C2-C3-C4	109.1
C3-C4-O5	120.6
C3-C4-C6	116.3
O5-C4-C6	123.1
C4-C6-C7	124.5
C6-C7-C8	125.6
C7-C8-O9	110.7
C7-C8-C10	110.8
O9-C8-C10	109.4
C8-C10-C11	121.9
C8-C10-C17	119.5
C11-C10-C17	118.6
C10-C11-C12	121.0